**Isomers (computed, gas phase, 298.15 K)**

C10H13N3O2S2 (±0.3 kcal/mol):

| isomer | relative enthalpy (kcal/mol) |
| --- | --- |
| O=C(c1c[nH]nn1)[C@@H]1SCO[C@H]2CCCS[C@H]21 | 2.0 |
| O=C(c1c[nH]nn1)[C@@H]1SCO[C@H]2CCCS[C@@H]21 | 0.0 |
| O=C(c1c[nH]nn1)[C@@H]1SCO[C@@H]2CCCS[C@H]21 | 3.5 |
| O=C(c1c[nH]nn1)[C@@H]1SCO[C@@H]2CCCS[C@@H]21 | 2.9 |

C14H15N (±0.2 kcal/mol):

| isomer | relative enthalpy (kcal/mol) |
| --- | --- |
| CC#C/C(=C/c1ccc(N)cc1)C1CC1 | 0.0 |
| CC#C/C(=C\c1ccc(N)cc1)C1CC1 | 0.2 |

C6H9NO4 (±0.5 kcal/mol):

| isomer | relative enthalpy (kcal/mol) |
| --- | --- |
| CC(=O)C/C(=N/O)OC(C)=O | 59.2 |
| COC(=O)[C@@H]1C(=O)N[C@H]1OC | 43.5 |
| CC(=O)OCC(=O)C(=O)CN | 35.6 |
| COCC(=O)CC(=O)C(N)=O | 36.6 |
| O=CN1CCO[C@@H](C(=O)O)C1 | 24.7 |
| CC(=O)C/C=C\[C@@H](O)[N+](=O)[O-] | 104.0 |
| C=CCOC(=O)[C@@H](N)C(=O)O | 29.7 |
| NC(=O)CC(=O)CCC(=O)O | 0.0 |

C10H12O3 (±0.6 kcal/mol):

| isomer | relative enthalpy (kcal/mol) |
| --- | --- |
| COc1ccc([C@@H]2COCO2)cc1 | 17.0 |
| COc1ccc(C2COOC2)cc1 | 65.9 |
| CC1(Oc2ccccc2)OCCO1 | 0.0 |

C6H11O2P (±0.4 kcal/mol):

| isomer | relative enthalpy (kcal/mol) |
| --- | --- |
| CP(C)/C=C/C(=O)CO | 29.4 |
| CP(C)(=O)/C=C\CC=O | 0.0 |
| CP(C)[C@@H]1C=CCOO1 | 90.9 |

C10H17NO3 (±0.2 kcal/mol):

| isomer | relative enthalpy (kcal/mol) |
| --- | --- |
| CO[C@@H]1CC[C@H](NC(C)=O)[C@H](C=O)C1 | 0.0 |
| CO[C@@H]1CC[C@@H](NC(C)=O)[C@@H](C=O)C1 | 1.8 |
| CO[C@@H]1CC[C@@H](NC(C)=O)[C@H](C=O)C1 | 2.2 |
| CO[C@@H]1CC[C@H](NC(C)=O)[C@@H](C=O)C1 | 2.1 |

C12H10ClNO (±0.2 kcal/mol):

| isomer | relative enthalpy (kcal/mol) |
| --- | --- |
| C=C[C@@H](O/C=C/Cl)c1ccc(C#N)cc1 | 0.9 |
| C=C[C@@H](O/C=C\Cl)c1ccc(C#N)cc1 | 0.0 |

C15H18N2O3S3 (±0.3 kcal/mol):

| isomer | relative enthalpy (kcal/mol) |
| --- | --- |
| O=S(=O)(Nc1ccccc1)[C@@H]1C[C@H]1SCc1nscc1CCO | 0.0 |
| O=S(=O)(Nc1ccccc1)[C@@H]1C[C@@H]1SCc1nscc1CCO | 5.6 |